Calculated positions (Å), relaxed molecules. Atoms in the order of the SMILES, hydrogens last

C1: at (-2.01, -2.15, 3.03)
C2: at (-1.65, -1.20, 1.95)
C3: at (-2.00, 0.06, 1.64)
C4: at (-1.20, 0.08, 0.37)
O5: at (-0.20, 1.08, 0.37)
C6: at (0.66, 1.10, -0.68)
C7: at (1.60, 2.13, -0.68)
C8: at (2.53, 2.23, -1.71)
C9: at (2.52, 1.30, -2.75)
C10: at (1.59, 0.28, -2.74)
C11: at (0.65, 0.17, -1.71)
C12: at (-0.73, -1.36, 0.76)
H13: at (-1.12, -2.45, 3.59)
H14: at (-2.72, -1.71, 3.73)
H15: at (-2.45, -3.06, 2.61)
H16: at (-2.64, 0.79, 2.10)
H17: at (-1.78, 0.13, -0.55)
H18: at (1.59, 2.84, 0.14)
H19: at (3.25, 3.03, -1.70)
H20: at (3.24, 1.38, -3.55)
H21: at (1.58, -0.45, -3.54)
H22: at (-0.06, -0.65, -1.73)
H23: at (-0.98, -2.16, 0.05)
H24: at (0.33, -1.40, 0.99)

SMILES: CC1=C[C@@H](Oc2ccccc2)C1

---

C1: at (0.64, -4.31, -2.73)
C2: at (-0.03, -3.07, -2.22)
C3: at (-1.30, -3.12, -1.65)
C4: at (-1.92, -1.97, -1.17)
C5: at (-1.29, -0.74, -1.28)
N6: at (-1.94, 0.43, -0.82)
C7: at (-1.48, 1.33, 0.09)
S8: at (-2.41, 2.66, 0.49)
N9: at (-0.26, 1.10, 0.63)
Si10: at (0.58, 2.09, 1.83)
C11: at (2.14, 1.11, 2.07)
C12: at (-0.36, 2.18, 3.43)
C13: at (0.98, 3.77, 1.15)
C14: at (-0.02, -0.67, -1.87)
C15: at (0.60, -1.83, -2.31)
H16: at (1.61, -4.46, -2.24)
H17: at (0.82, -4.24, -3.80)
H18: at (0.03, -5.19, -2.54)
H19: at (-1.81, -4.07, -1.56)
H20: at (-2.90, -2.03, -0.71)
H21: at (-2.90, 0.58, -1.09)
H22: at (0.18, 0.23, 0.34)
H23: at (2.79, 1.60, 2.80)
H24: at (1.93, 0.11, 2.45)
H25: at (2.71, 1.01, 1.14)
H26: at (-1.28, 2.75, 3.31)
H27: at (-0.62, 1.19, 3.78)
H28: at (0.25, 2.67, 4.19)
H29: at (0.08, 4.34, 0.95)
H30: at (1.55, 3.69, 0.22)
H31: at (1.59, 4.32, 1.87)
H32: at (0.46, 0.29, -1.99)
H33: at (1.58, -1.76, -2.77)

SMILES: Cc1ccc(NC(=S)N[Si](C)(C)C)cc1

---

C1: at (1.56, -1.56, -0.84)
N2: at (0.26, -1.08, -1.28)
C3: at (-0.08, -1.56, -2.61)
C4: at (-0.77, -1.29, -0.35)
C5: at (-0.81, -0.81, 0.91)
N6: at (0.15, 0.04, 1.49)
C7: at (-0.03, 0.25, 2.92)
C8: at (0.46, 1.20, 0.76)
O9: at (-0.66, 2.15, 0.82)
C10: at (-0.89, 2.83, -0.30)
F11: at (-1.23, 2.05, -1.33)
F12: at (-1.87, 3.69, -0.09)
F13: at (0.19, 3.52, -0.70)
H14: at (1.80, -1.15, 0.14)
H15: at (1.60, -2.65, -0.78)
H16: at (2.32, -1.23, -1.56)
H17: at (-0.17, -2.66, -2.65)
H18: at (-1.01, -1.12, -2.93)
H19: at (0.70, -1.26, -3.30)
H20: at (-1.63, -1.86, -0.69)
H21: at (-1.65, -1.08, 1.53)
H22: at (-0.97, 0.76, 3.15)
H23: at (-0.02, -0.71, 3.43)
H24: at (0.80, 0.84, 3.30)
H25: at (1.31, 1.71, 1.22)
H26: at (0.65, 0.95, -0.28)

SMILES: CN(C)/C=C\N(C)COC(F)(F)F

---

C1: at (-0.51, 1.49, 3.43)
C2: at (0.33, 0.71, 2.52)
C3: at (1.03, 0.06, 1.78)
C4: at (1.84, -0.73, 0.85)
O5: at (1.43, -2.09, 0.84)
C6: at (1.82, -0.13, -0.56)
C7: at (0.45, -0.13, -1.18)
C8: at (-0.40, 0.97, -1.04)
C9: at (-1.68, 0.95, -1.57)
C10: at (-2.10, -0.17, -2.25)
F11: at (-3.34, -0.19, -2.77)
C12: at (-1.29, -1.28, -2.42)
C13: at (-0.01, -1.25, -1.88)
H14: at (-1.33, 1.96, 2.89)
H15: at (-0.94, 0.84, 4.20)
H16: at (0.07, 2.26, 3.92)
H17: at (2.87, -0.75, 1.20)
H18: at (0.48, -2.10, 0.66)
H19: at (2.21, 0.89, -0.51)
H20: at (2.51, -0.72, -1.17)
H21: at (-0.06, 1.84, -0.50)
H22: at (-2.35, 1.80, -1.47)
H23: at (-1.66, -2.13, -2.97)
H24: at (0.64, -2.10, -2.01)

SMILES: CC#C[C@@H](O)Cc1ccc(F)cc1